## Isomers (computed, isolated molecules, 298.15 K)

### C9H17NO (±0.9 kJ/mol)

| isomer | enthalpy above the lowest of these (kJ/mol) |
| --- | --- |
| CC(=O)N/C=C(/C)C(C)(C)C | 16 |
| CC(=O)N/C=C(\C)C(C)(C)C | 0 |

### C11H13NO3Si (±3 kJ/mol)

| isomer | enthalpy above the lowest of these (kJ/mol) |
| --- | --- |
| C=CO[C@@H]([SiH3])/C=C/c1ccc([N+](=O)[O-])cc1 | 18 |
| C=C(CO/C=C/[SiH3])c1ccc([N+](=O)[O-])cc1 | 0 |

### C8H13Cl (±0.8 kJ/mol)

| isomer | enthalpy above the lowest of these (kJ/mol) |
| --- | --- |
| C=C[C@H]1CC[C@@H](Cl)CC1 | 1 |
| C=C[C@H]1CC[C@H](Cl)CC1 | 0 |

### C10H13N (±0.9 kJ/mol)

| isomer | enthalpy above the lowest of these (kJ/mol) |
| --- | --- |
| C/C(N)=C\Cc1ccccc1 | 8 |
| C/C(N)=C/Cc1ccccc1 | 0 |